## Molecules in contact (calculated, gas phase, best geometry found, against the relaxed molecules far apart, ±0.1 kcal/mol)

| pair | binding energy (kcal/mol) | closest contact |
| --- | --- | --- |
| OC/C=C/[SiH3] with CO | 6.8 | H···O 1.89 Å |
| O=C=CC(F)F with C1CO1 | 5.8 | H···O 2.44 Å |